Conformers (computed, isolated molecules, atoms numbered as in the SMILES, hydrogens last, from a machine-learned potential, ±0.1 kcal/mol)

**C=C(CO/C=C\CC(=O)O)C(C)(C)C**

conformer: shape | ΔE (kcal/mol)
- 1: C1-C2-C3-O4 123°; C2-C3-O4-C5 -72°; C3-O4-C5-C6 165°; C5-C6-C7-C8 -128°; C6-C7-C8-O9 -3° | 0.00
- 2: C1-C2-C3-O4 -11°; C2-C3-O4-C5 -77°; C3-O4-C5-C6 -180°; C5-C6-C7-C8 145°; C6-C7-C8-O9 11° | 0.48
- 3: C1-C2-C3-O4 -123°; C2-C3-O4-C5 70°; C3-O4-C5-C6 -175°; C5-C6-C7-C8 -79°; C6-C7-C8-O9 -118° | 0.94
- 4: C1-C2-C3-O4 126°; C2-C3-O4-C5 173°; C3-O4-C5-C6 170°; C5-C6-C7-C8 -151°; C6-C7-C8-O9 -8° | 0.94
- 5: C1-C2-C3-O4 95°; C2-C3-O4-C5 173°; C3-O4-C5-C6 -162°; C5-C6-C7-C8 145°; C6-C7-C8-O9 10° | 1.19

**C=C(CO/C=C\CC(=O)O)C(F)F**

- 1: C1-C2-C3-O4 -120°; C2-C3-O4-C5 -94°; C3-O4-C5-C6 162°; C5-C6-C7-C8 -81°; C6-C7-C8-O9 12° | 0.00
- 2: C1-C2-C3-O4 -4°; C2-C3-O4-C5 -81°; C3-O4-C5-C6 176°; C5-C6-C7-C8 133°; C6-C7-C8-O9 6° | 0.35
- 3: C1-C2-C3-O4 125°; C2-C3-O4-C5 167°; C3-O4-C5-C6 159°; C5-C6-C7-C8 -144°; C6-C7-C8-O9 -6° | 0.94
- 4: C1-C2-C3-O4 -123°; C2-C3-O4-C5 -176°; C3-O4-C5-C6 170°; C5-C6-C7-C8 -150°; C6-C7-C8-O9 -10° | 1.19

**C=C(CO/C=C\CC(=O)O)C(N)=O**

- 1: C1-C2-C3-O4 -117°; C2-C3-O4-C5 -175°; C3-O4-C5-C6 143°; C5-C6-C7-C8 -32°; C6-C7-C8-O9 126°; hydrogen bond O10-H···O13 1.90 Å | 0.00
- 2: C1-C2-C3-O4 117°; C2-C3-O4-C5 173°; C3-O4-C5-C6 -175°; C5-C6-C7-C8 77°; C6-C7-C8-O9 -26°; hydrogen bond N12-H···O9 2.19 Å | 0.55
- 3: C1-C2-C3-O4 -109°; C2-C3-O4-C5 72°; C3-O4-C5-C6 -141°; C5-C6-C7-C8 114°; C6-C7-C8-O9 -37°; hydrogen bond N12-H···O9 2.14 Å | 1.25
- 4: C1-C2-C3-O4 -119°; C2-C3-O4-C5 180°; C3-O4-C5-C6 170°; C5-C6-C7-C8 -99°; C6-C7-C8-O9 -101° | 1.78